Conformers (computed, isolated molecules, atoms numbered as in the SMILES, hydrogens last, ±0.004 eV)

**CCOc1cncc2cncnc12**

| conformer | shape | ΔE (eV) |
| --- | --- | --- |
| 1 | C1-C2-O3-C4 180°; C2-O3-C4-C5 1° | 0.000 |
| 2 | C1-C2-O3-C4 -79°; C2-O3-C4-C5 -1° | 0.056 |
| 3 | C1-C2-O3-C4 -178°; C2-O3-C4-C5 -117° | 0.059 |
| 4 | C1-C2-O3-C4 173°; C2-O3-C4-C5 -123° | 0.061 |

**CCOc1cnccc1C[C@H]1CCC[C@@H](C)C1**

| conformer | shape | ΔE (eV) |
| --- | --- | --- |
| 1 | C1-C2-O3-C4 -179°; C2-O3-C4-C5 1°; C8-C9-C10-C11 -103°; C9-C10-C11-C12 66°; C10 on C11 equatorial; C16 on C15 equatorial | 0.000 |
| 2 | C1-C2-O3-C4 179°; C2-O3-C4-C5 3°; C8-C9-C10-C11 -88°; C9-C10-C11-C12 -63°; C10 on C11 equatorial; C16 on C15 equatorial | 0.043 |
| 3 | C1-C2-O3-C4 78°; C2-O3-C4-C5 3°; C8-C9-C10-C11 103°; C9-C10-C11-C12 173°; C10 on C11 equatorial; C16 on C15 equatorial | 0.053 |
| 4 | C1-C2-O3-C4 -78°; C2-O3-C4-C5 -4°; C8-C9-C10-C11 -102°; C9-C10-C11-C12 65°; C10 on C11 equatorial; C16 on C15 equatorial | 0.055 |

**CCOc1cnccc1S(N)(=O)=O**

| conformer | shape | ΔE (eV) |
| --- | --- | --- |
| 1 | C1-C2-O3-C4 -174°; C2-O3-C4-C5 -10°; C8-C9-S10-N11 -127°; C9-S10-N11-H22 -59° | 0.000 |
| 2 | C1-C2-O3-C4 64°; C2-O3-C4-C5 50°; C8-C9-S10-N11 126°; C9-S10-N11-H22 57° | 0.037 |
| 3 | C1-C2-O3-C4 -176°; C2-O3-C4-C5 -6°; C8-C9-S10-N11 -124°; C9-S10-N11-H22 -98° | 0.042 |
| 4 | C1-C2-O3-C4 -74°; C2-O3-C4-C5 -11°; C8-C9-S10-N11 -124°; C9-S10-N11-H22 132° | 0.087 |

**CCOc1cncnc1**

| conformer | shape | ΔE (eV) |
| --- | --- | --- |
| 1 | C1-C2-O3-C4 -179°; C2-O3-C4-C5 -1° | 0.000 |
| 2 | C1-C2-O3-C4 -79°; C2-O3-C4-C5 0° | 0.049 |

**CCOc1cncnc1/C=C(/C)N(CCO)c1nnn(/C=N\O)n1**

| conformer | shape | ΔE (eV) |
| --- | --- | --- |
| 1 | C1-C2-O3-C4 -70°; C2-O3-C4-C5 -16°; N8-C9-C10-C11 43°; C10-C11-N13-C14 -129°; C11-N13-C14-C15 91°; hydrogen bond O16-H···N8 1.94 Å; hydrogen bond O23-H···N19 1.82 Å | 0.000 |
| 2 | C1-C2-O3-C4 -69°; C2-O3-C4-C5 -20°; N8-C9-C10-C11 45°; C10-C11-N13-C14 -130°; C11-N13-C14-C15 89°; hydrogen bond O16-H···N8 1.95 Å | 0.062 |
| 3 | C1-C2-O3-C4 -172°; C2-O3-C4-C5 -102°; N8-C9-C10-C11 26°; C10-C11-N13-C14 -128°; C11-N13-C14-C15 80°; hydrogen bond O16-H···N18 2.06 Å; hydrogen bond O23-H···N19 1.83 Å | 0.252 |
| 4 | C1-C2-O3-C4 -150°; C2-O3-C4-C5 -31°; N8-C9-C10-C11 -128°; C10-C11-N13-C14 -149°; C11-N13-C14-C15 75°; hydrogen bond O23-H···N19 1.83 Å | 0.321 |
| 5 | C1-C2-O3-C4 -178°; C2-O3-C4-C5 -2°; N8-C9-C10-C11 5°; C10-C11-N13-C14 -75°; C11-N13-C14-C15 -112° | 0.346 |

**CCOc1cncnc1/C=C(\C)N(CCO)c1nnn(/C=N/O)n1**

| conformer | shape | ΔE (eV) |
| --- | --- | --- |
| 1 | C1-C2-O3-C4 -79°; C2-O3-C4-C5 -1°; N8-C9-C10-C11 17°; C10-C11-N13-C14 -18°; C11-N13-C14-C15 -72°; hydrogen bond O16-H···N18 2.22 Å | 0.000 |
| 2 | C1-C2-O3-C4 179°; C2-O3-C4-C5 2°; N8-C9-C10-C11 15°; C10-C11-N13-C14 -23°; C11-N13-C14-C15 -63° | 0.012 |
| 3 | C1-C2-O3-C4 -173°; C2-O3-C4-C5 -103°; N8-C9-C10-C11 26°; C10-C11-N13-C14 -30°; C11-N13-C14-C15 -89° | 0.028 |
| 4 | C1-C2-O3-C4 179°; C2-O3-C4-C5 -109°; N8-C9-C10-C11 -128°; C10-C11-N13-C14 -110°; C11-N13-C14-C15 57° | 0.066 |
| 5 | C1-C2-O3-C4 80°; C2-O3-C4-C5 -112°; N8-C9-C10-C11 -133°; C10-C11-N13-C14 -34°; C11-N13-C14-C15 108° | 0.071 |